**Conformers, calculated (isolated molecules, atoms numbered as in the SMILES, hydrogens last, machine-learned potential, ±0.1 kcal/mol)**

C[C@@H]1CS[C@@H]2C[C@@](C(F)F)(C(C)(C)C)SCC[C@H]12:

| conformer | shape | relative energy (kcal/mol) |
| --- | --- | --- |
| 1 | C6-C7-C8-F9 65°; C6-C7-C11-C12 82° | 0.00 |
| 2 | C6-C7-C8-F9 56°; C6-C7-C11-C12 -61° | 1.91 |
| 3 | C6-C7-C8-F9 51°; C6-C7-C11-C12 169° | 2.81 |
| 4 | C6-C7-C8-F9 171°; C6-C7-C11-C12 166° | 3.09 |

C[C@@H]1CS[C@@H]2C[C@](C(F)F)(C(C)(C)C)SCC[C@H]12:

| conformer | shape | relative energy (kcal/mol) |
| --- | --- | --- |
| 1 | C6-C7-C8-F9 -61°; C6-C7-C11-C12 47° | 0.00 |
| 2 | C6-C7-C8-F9 80°; C6-C7-C11-C12 -167° | 0.24 |
| 3 | C6-C7-C8-F9 47°; C6-C7-C11-C12 -69° | 1.39 |
| 4 | C6-C7-C8-F9 -72°; C6-C7-C11-C12 -77° | 2.42 |

C=C(C)c1ccc(NC(C)=O)cc1:

| conformer | shape | relative energy (kcal/mol) |
| --- | --- | --- |
| 1 | C1-C2-C4-C5 25°; C6-C7-N8-C9 180°; C7-N8-C9-C10 -178° | 0.00 |
| 2 | C1-C2-C4-C5 25°; C6-C7-N8-C9 -50°; C7-N8-C9-C10 1° | 2.34 |
| 3 | C1-C2-C4-C5 -25°; C6-C7-N8-C9 135°; C7-N8-C9-C10 3° | 2.43 |

Cc1c(O)ccc2ccccc12:

| conformer | shape | relative energy (kcal/mol) |
| --- | --- | --- |
| 1 | C2-C3-O4-H16 -178° | 0.00 |
| 2 | C2-C3-O4-H16 4° | 0.51 |

c1cc(SCc2cncnn2)c2cnnnc2c1:

| conformer | shape | relative energy (kcal/mol) |
| --- | --- | --- |
| 1 | C2-C3-S4-C5 88°; C3-S4-C5-C6 62°; S4-C5-C6-C7 81° | 0.00 |
| 2 | C2-C3-S4-C5 105°; C3-S4-C5-C6 -56°; S4-C5-C6-C7 -76° | 0.35 |
| 3 | C2-C3-S4-C5 104°; C3-S4-C5-C6 -62°; S4-C5-C6-C7 91° | 0.81 |

CC(C)CC(=O)/C=C/c1ccncc1:

| conformer | shape | relative energy (kcal/mol) |
| --- | --- | --- |
| 1 | C1-C2-C4-C5 -70°; C2-C4-C5-O6 -7°; C4-C5-C7-C8 178°; C7-C8-C9-C10 -8° | 0.00 |
| 2 | C1-C2-C4-C5 -168°; C2-C4-C5-O6 11°; C4-C5-C7-C8 -1°; C7-C8-C9-C10 -174° | 0.07 |
| 3 | C1-C2-C4-C5 -178°; C2-C4-C5-O6 -111°; C4-C5-C7-C8 -173°; C7-C8-C9-C10 6° | 0.39 |
| 4 | C1-C2-C4-C5 177°; C2-C4-C5-O6 112°; C4-C5-C7-C8 176°; C7-C8-C9-C10 -172° | 0.40 |
| 5 | C1-C2-C4-C5 -59°; C2-C4-C5-O6 102°; C4-C5-C7-C8 -6°; C7-C8-C9-C10 -173° | 0.44 |